**Bonds broken and formed (calculated, gas phase, 298.15 K, bond dissociation enthalpies in kJ/mol, machine-learned potential, ±2 kJ/mol)**

C=CCC(N)[SiH3] + hydrogen chloride, Cl -> NC([SiH3])Cl + propene, C=CC; broken C-C in C=CCC(N)[SiH3] 257.9, Cl-H in hydrogen chloride, Cl 431.1; formed C-Cl in NC([SiH3])Cl 315.4, C-H in propene, C=CC 365.6; ΔH 689.0 - 681.0 = 8.0 kJ/mol

C=C(O)COC(F)(F)F + methane, C -> CC=C(O)COC(F)(F)F + hydrogen, [H][H]; broken C-H in C=C(O)COC(F)(F)F 477.0, C-H in methane, C 438.0; formed C-C in CC=C(O)COC(F)(F)F 436.0, H-H in hydrogen, [H][H] 435.4; ΔH 915.0 - 871.4 = 43.6 kJ/mol

COC(=O)N1CCN(C(F)(F)F)CC1 + hydrogen chloride, Cl -> COC(=O)N1CCN(C(F)(F)F)CC1Cl + hydrogen, [H][H]; broken C-H in COC(=O)N1CCN(C(F)(F)F)CC1 395.9, Cl-H in hydrogen chloride, Cl 431.1; formed C-Cl in COC(=O)N1CCN(C(F)(F)F)CC1Cl 337.1, H-H in hydrogen, [H][H] 435.4; ΔH 827.0 - 772.5 = 54.5 kJ/mol